# Calculated electron affinities of radicals (isolated molecules, 298.15 K, from a machine-learned potential, ±0.02 eV)

radical: anion, electron affinity (eV)
- COC[N]C(=O)C(N)C(=O)OC: COC[N-]C(=O)C(N)C(=O)OC, 3.429
- COCNC(=O)[C](N)C(=O)OC: COCNC(=O)[C-](N)C(=O)OC, 1.818
- COCNC(=O)C([NH])C(=O)OC: COCNC(=O)C([NH-])C(=O)OC, 1.973
- COC[N]C(=O)C(N)C(C)(C)C: COC[N-]C(=O)C(N)C(C)(C)C, 3.150
- COCNC(=O)[C](N)C(C)(C)C: COCNC(=O)[C-](N)C(C)(C)C, 1.216
- COC[N]C(=O)C(N)C(C)=O: COC[N-]C(=O)C(N)C(C)=O, 3.453
- COCNC(=O)[C](N)C(C)=O: COCNC(=O)[C-](N)C(C)=O, 2.253
- COCNC(=O)C([NH])C(C)=O: COCNC(=O)C([NH-])C(C)=O, 2.061
- [CH2]C(=O)C(N)C(=O)NCOC: [CH2-]C(=O)C(N)C(=O)NCOC, 2.366
- COC[N]C(=O)C(N)C(C)C: COC[N-]C(=O)C(N)C(C)C, 3.072
- COCNC(=O)[C](N)C(C)C: COCNC(=O)[C-](N)C(C)C, 1.168
- COCNC(=O)C([NH])C(C)C: COCNC(=O)C([NH-])C(C)C, 1.771